# Bond lengths and angles (computed, isolated molecules, atoms numbered as in the SMILES, hydrogens last)

## Cc1cc(O)cc(SC#N)c1N(C)CS(=O)(=O)CBr

| bond | length (Å) |
| --- | --- |
| C1-C2 | 1.504 |
| C2:C3 | 1.395 |
| C3:C4 | 1.389 |
| C4-O5 | 1.358 |
| C4:C6 | 1.390 |
| C6:C7 | 1.384 |
| C7-S8 | 1.776 |
| S8-C9 | 1.692 |
| C9#N10 | 1.162 |
| C7:C11 | 1.400 |
| C11-N12 | 1.431 |
| N12-C13 | 1.465 |
| N12-C14 | 1.438 |
| C14-S15 | 1.796 |
| S15=O16 | 1.431 |
| S15=O17 | 1.435 |
| S15-C18 | 1.784 |
| C18-Br19 | 1.920 |
| C11:C2 | 1.399 |
| C1-H20 | 1.088 |
| C1-H21 | 1.091 |
| C1-H22 | 1.088 |
| C3-H23 | 1.084 |
| O5-H24 | 0.960 |
| C6-H25 | 1.080 |
| C13-H26 | 1.096 |
| C13-H27 | 1.087 |
| C13-H28 | 1.087 |
| C14-H29 | 1.087 |
| C14-H30 | 1.096 |
| C18-H31 | 1.084 |
| C18-H32 | 1.087 |

| angle | value (degrees) |
| --- | --- |
| C1-C2-C3 | 119.0 |
| C1-C2-C11 | 122.1 |
| C3-C2-C11 | 118.9 |
| C2-C3-C4 | 121.2 |
| C3-C4-O5 | 122.6 |
| C3-C4-C6 | 120.6 |
| O5-C4-C6 | 116.8 |
| C4-C6-C7 | 118.0 |
| C6-C7-S8 | 124.1 |
| C6-C7-C11 | 122.5 |
| S8-C7-C11 | 113.5 |
| C7-S8-C9 | 99.7 |
| S8-C9-N10 | 177.7 |
| C7-C11-N12 | 116.5 |

## Cc1cc(OB(O)O)ccc1F

| bond | length (Å) |
| --- | --- |
| C1-C2 | 1.499 |
| C2:C3 | 1.392 |
| C3:C4 | 1.389 |
| C4-O5 | 1.377 |
| O5-B6 | 1.369 |
| B6-O7 | 1.359 |
| B6-O8 | 1.364 |
| C4:C9 | 1.387 |
| C9:C10 | 1.391 |
| C10:C11 | 1.380 |
| C11-F12 | 1.348 |
| C11:C2 | 1.389 |
| C1-H13 | 1.087 |
| C1-H14 | 1.089 |
| C1-H15 | 1.089 |
| C3-H16 | 1.081 |
| O7-H17 | 0.958 |
| O8-H18 | 0.958 |
| C9-H19 | 1.079 |
| C10-H20 | 1.080 |

| angle | value (degrees) |
| --- | --- |
| C1-C2-C3 | 122.4 |
| C1-C2-C11 | 120.7 |
| C3-C2-C11 | 116.9 |
| C2-C3-C4 | 121.0 |
| C3-C4-O5 | 117.6 |
| C3-C4-C9 | 120.8 |
| O5-C4-C9 | 121.6 |
| C4-O5-B6 | 123.4 |
| O5-B6-O7 | 121.2 |
| O5-B6-O8 | 118.6 |
| O7-B6-O8 | 120.2 |
| C4-C9-C10 | 119.1 |
| C9-C10-C11 | 119.1 |
| C10-C11-F12 | 118.7 |

## Cc1cc(OC(=O)c2n[nH]c3c(CO)cccc23)cc([N+](=O)[O-])c1

| bond | length (Å) |
| --- | --- |
| C1-C2 | 1.502 |
| C2:C3 | 1.395 |
| C3:C4 | 1.385 |
| C4-O5 | 1.385 |
| O5-C6 | 1.358 |
| C6=O7 | 1.202 |
| C6-C8 | 1.466 |
| C8:N9 | 1.327 |
| N9:N10 | 1.337 |
| N10:C11 | 1.364 |
| C11:C12 | 1.405 |
| C12-C13 | 1.500 |
| C13-O14 | 1.425 |
| C12:C15 | 1.380 |
| C15:C16 | 1.414 |
| C16:C17 | 1.378 |
| C17:C18 | 1.405 |
| C4:C19 | 1.386 |
| C19:C20 | 1.383 |
| C20-N21 | 1.471 |
| N21=O22 | 1.222 |
| N21-O23 | 1.221 |
| C20:C24 | 1.387 |
| C24:C2 | 1.391 |
| C18:C8 | 1.426 |
| C18:C11 | 1.402 |
| C1-H25 | 1.087 |
| C1-H26 | 1.088 |
| C1-H27 | 1.090 |
| C3-H28 | 1.082 |
| N10-H29 | 1.005 |
| C13-H30 | 1.090 |
| C13-H31 | 1.092 |
| O14-H32 | 0.960 |
| C15-H33 | 1.083 |
| C16-H34 | 1.080 |
| C17-H35 | 1.079 |
| C19-H36 | 1.077 |
| C24-H37 | 1.079 |

| angle | value (degrees) |
| --- | --- |
| C1-C2-C3 | 120.4 |
| C1-C2-C24 | 120.8 |
| C3-C2-C24 | 118.7 |
| C2-C3-C4 | 120.5 |
| C3-C4-O5 | 116.7 |
| C3-C4-C19 | 121.7 |
| O5-C4-C19 | 121.4 |
| C4-O5-C6 | 117.9 |
| O5-C6-O7 | 124.5 |
| O5-C6-C8 | 111.9 |
| O7-C6-C8 | 123.6 |
| C6-C8-N9 | 122.5 |
| C6-C8-C18 | 126.0 |
| N9-C8-C18 | 111.5 |

## Cc1cc(O[C@H](C)S(N)(=O)=O)n[nH]1

| bond | length (Å) |
| --- | --- |
| C1-C2 | 1.489 |
| C2:C3 | 1.378 |
| C3:C4 | 1.408 |
| C4-O5 | 1.351 |
| O5-C6 | 1.418 |
| C6-C7 | 1.509 |
| C6-S8 | 1.812 |
| S8-N9 | 1.631 |
| S8=O10 | 1.426 |
| S8=O11 | 1.426 |
| C4:N12 | 1.322 |
| N12:N13 | 1.358 |
| N13:C2 | 1.351 |
| C1-H14 | 1.086 |
| C1-H15 | 1.089 |
| C1-H16 | 1.089 |
| C3-H17 | 1.074 |
| C6-H18 | 1.089 |
| C7-H19 | 1.088 |
| C7-H20 | 1.088 |
| C7-H21 | 1.087 |
| N9-H22 | 1.011 |
| N9-H23 | 1.013 |
| N13-H24 | 1.002 |

| angle | value (degrees) |
| --- | --- |
| C1-C2-C3 | 131.3 |
| C1-C2-N13 | 122.5 |
| C3-C2-N13 | 106.2 |
| C2-C3-C4 | 104.2 |
| C3-C4-O5 | 123.6 |
| C3-C4-N12 | 112.9 |
| O5-C4-N12 | 123.5 |
| C4-O5-C6 | 117.0 |
| O5-C6-C7 | 108.7 |
| O5-C6-S8 | 110.1 |
| C7-C6-S8 | 109.0 |
| C6-S8-N9 | 106.4 |
| C6-S8-O10 | 108.3 |
| C6-S8-O11 | 105.1 |

## Cc1cc(OC(F)(F)F)c(S(C)(=O)=O)c(Oc2ccsn2)n1

| bond | length (Å) |
| --- | --- |
| C1-C2 | 1.495 |
| C2:C3 | 1.385 |
| C3:C4 | 1.389 |
| C4-O5 | 1.381 |
| O5-C6 | 1.352 |
| C6-F7 | 1.312 |
| C6-F8 | 1.331 |
| C6-F9 | 1.337 |
| C4:C10 | 1.390 |
| C10-S11 | 1.787 |
| S11-C12 | 1.762 |
| S11=O13 | 1.429 |
| S11=O14 | 1.428 |
| C10:C15 | 1.410 |
| C15-O16 | 1.352 |
| O16-C17 | 1.376 |
| C17:C18 | 1.415 |
| C18:C19 | 1.365 |
| C19:S20 | 1.703 |
| S20:N21 | 1.644 |
| C15:N22 | 1.313 |
| N22:C2 | 1.342 |
| N21:C17 | 1.305 |
| C1-H23 | 1.088 |
| C1-H24 | 1.089 |
| C1-H25 | 1.087 |
| C3-H26 | 1.079 |
| C12-H27 | 1.088 |
| C12-H28 | 1.085 |
| C12-H29 | 1.086 |
| C18-H30 | 1.077 |
| C19-H31 | 1.077 |

| angle | value (degrees) |
| --- | --- |
| C1-C2-C3 | 122.1 |
| C1-C2-N22 | 116.2 |
| C3-C2-N22 | 121.8 |
| C2-C3-C4 | 118.6 |
| C3-C4-O5 | 118.0 |
| C3-C4-C10 | 120.9 |
| O5-C4-C10 | 121.0 |
| C4-O5-C6 | 116.6 |
| O5-C6-F7 | 107.9 |
| O5-C6-F8 | 112.5 |
| O5-C6-F9 | 111.8 |
| F7-C6-F8 | 109.5 |
| F7-C6-F9 | 108.5 |
| F8-C6-F9 | 106.6 |

## Cc1cc(OC(F)(F)F)ccc1C(=O)O

| bond | length (Å) |
| --- | --- |
| C1-C2 | 1.502 |
| C2:C3 | 1.390 |
| C3:C4 | 1.387 |
| C4-O5 | 1.387 |
| O5-C6 | 1.348 |
| C6-F7 | 1.318 |
| C6-F8 | 1.332 |
| C6-F9 | 1.333 |
| C4:C10 | 1.386 |
| C10:C11 | 1.387 |
| C11:C12 | 1.395 |
| C12-C13 | 1.482 |
| C13=O14 | 1.206 |
| C13-O15 | 1.352 |
| C12:C2 | 1.409 |
| C1-H16 | 1.088 |
| C1-H17 | 1.088 |
| C1-H18 | 1.087 |
| C3-H19 | 1.081 |
| C10-H20 | 1.077 |
| C11-H21 | 1.079 |
| O15-H22 | 0.965 |

| angle | value (degrees) |
| --- | --- |
| C1-C2-C3 | 118.4 |
| C1-C2-C12 | 123.8 |
| C3-C2-C12 | 117.8 |
| C2-C3-C4 | 121.4 |
| C3-C4-O5 | 113.7 |
| C3-C4-C10 | 121.3 |
| O5-C4-C10 | 124.9 |
| C4-O5-C6 | 120.4 |
| O5-C6-F7 | 107.3 |
| O5-C6-F8 | 112.6 |
| O5-C6-F9 | 112.6 |
| F7-C6-F8 | 108.5 |
| F7-C6-F9 | 108.4 |
| F8-C6-F9 | 107.4 |